Star of single atoms of Na, Na20, calculated

Start (Å):
Na -0.53 4.86 -0.03
Na -1.23 3.00 -0.10
Na -1.68 1.27 0.01
Na -2.38 -0.59 -0.02
Na -2.98 -2.48 -0.02
Na -3.42 -4.33 0.15
Na -1.64 -3.79 0.03
Na -0.15 -2.71 0.13
Na 1.42 -1.62 0.01
Na 2.88 -0.51 0.08
Na 4.33 0.72 -0.03
Na 6.00 1.80 0.02
Na 2.85 2.05 -0.01
Na 0.97 2.04 0.05
Na -2.84 2.02 0.09
Na -4.80 2.05 0.07
Na -4.39 0.60 -0.01
Na 1.81 -3.81 -0.05
Na 3.33 -4.96 -0.02
Na 3.01 -2.39 0.00

Relaxed: Na20
Energy released: 54.4 eV, ±2%

Heated to 2200 K, 1.5 ps at each temperature: Na10, Na6, Na3 and Na